Isomers of C16H17F, computed (gas phase, 298.15 K, ±3 kJ/mol)

isomer: enthalpy above the lowest of these (kJ/mol)
CC(C)(C)c1cccc(-c2ccc(F)cc2)c1: 0.0
CC(C)(C)c1ccc(-c2ccc(F)cc2)cc1: 0.3
Cc1ccc(C[C@H](F)Cc2ccccc2)cc1: 4.0
Fc1ccc(CCCCc2ccccc2)cc1: 23.7